Conformers of CC(C)[C@H](Oc1ncncn1)n1ccnc1CO, calculated (isolated molecules, atoms numbered as in the SMILES, hydrogens last, machine-learned potential, ±0.1 kcal/mol):

conformer,shape,energy above the lowest (kcal/mol)
1,C1-C2-C4-O5 -64°; C2-C4-O5-C6 164°; C4-O5-C6-N7 175°; C2-C4-N12-C13 58°; N15-C16-C17-O18 -108°,0.00
2,C1-C2-C4-O5 -63°; C2-C4-O5-C6 163°; C4-O5-C6-N7 173°; C2-C4-N12-C13 -118°; N15-C16-C17-O18 -13°; hydrogen bond O18-H···N15 2.06 Å,1.67
3,C1-C2-C4-O5 58°; C2-C4-O5-C6 86°; C4-O5-C6-N7 179°; C2-C4-N12-C13 72°; N15-C16-C17-O18 114°,3.43
4,C1-C2-C4-O5 58°; C2-C4-O5-C6 86°; C4-O5-C6-N7 -179°; C2-C4-N12-C13 73°; N15-C16-C17-O18 3°; hydrogen bond O18-H···N15 2.05 Å,3.44